Conformers (calculated, gas phase, atoms numbered as in the SMILES, hydrogens last, ±0.1 kcal/mol):

CCS[C@@]1(Br)CC[C@@H](OC)[C@H]2[C@@H]3CCCN[C@@H]3CC[C@@H]21

conformer  shape                                                   relative energy (kcal/mol)
1          C1-C2-S3-C4 168°; C2-S3-C4-Br5 -67°; C7-C8-O9-C10 -79°  0.00
2          C1-C2-S3-C4 121°; C2-S3-C4-Br5 -58°; C7-C8-O9-C10 -76°  0.24
3          C1-C2-S3-C4 175°; C2-S3-C4-Br5 173°; C7-C8-O9-C10 -81°  0.80
4          C1-C2-S3-C4 72°; C2-S3-C4-Br5 -82°; C7-C8-O9-C10 -81°   0.83
5          C1-C2-S3-C4 -157°; C2-S3-C4-Br5 49°; C7-C8-O9-C10 -78°  1.26

CCS[C@@]1(Br)CC[C@H](OC)[C@@H]2[C@@H]3CCCN[C@@H]3CC[C@H]21

conformer  shape                                                   relative energy (kcal/mol)
1          C1-C2-S3-C4 166°; C2-S3-C4-Br5 -69°; C7-C8-O9-C10 83°   0.00
2          C1-C2-S3-C4 174°; C2-S3-C4-Br5 -60°; C7-C8-O9-C10 155°  1.10
3          C1-C2-S3-C4 71°; C2-S3-C4-Br5 -83°; C7-C8-O9-C10 82°    1.17
4          C1-C2-S3-C4 114°; C2-S3-C4-Br5 -57°; C7-C8-O9-C10 79°   2.14
5          C1-C2-S3-C4 -141°; C2-S3-C4-Br5 47°; C7-C8-O9-C10 71°   2.50

CCS[C@@]1(C(N)=O)CCO1

conformer  shape                                                                     relative energy (kcal/mol)
1          C1-C2-S3-C4 173°; C2-S3-C4-C5 59°; S3-C4-C5-N6 -113°; C4-C5-N6-H16 -12°   0.00
2          C1-C2-S3-C4 -65°; C2-S3-C4-C5 -52°; S3-C4-C5-N6 -100°; C4-C5-N6-H16 -4°   0.10
3          C1-C2-S3-C4 -93°; C2-S3-C4-C5 59°; S3-C4-C5-N6 -112°; C4-C5-N6-H16 -15°   0.12
4          C1-C2-S3-C4 -174°; C2-S3-C4-C5 -64°; S3-C4-C5-N6 -103°; C4-C5-N6-H16 -5°  0.47
5          C1-C2-S3-C4 101°; C2-S3-C4-C5 -61°; S3-C4-C5-N6 -99°; C4-C5-N6-H16 180°   0.83

CCS[C@]1([C@@H](O)c2c(C=O)nnnc2C(=O)O)CC[C@H](F)CC1

conformer  shape                                                                                                                                                                                                                   relative energy (kcal/mol)
1          C1-C2-S3-C4 102°; C2-S3-C4-C5 76°; S3-C4-C5-O6 -70°; C4-C5-O6-H30 86°; C4-C5-C7-C8 100°; S3 on C4 axial; C5 on C4 equatorial; F21 on C20 equatorial; hydrogen bond O6-H···O16 1.71 Å; hydrogen bond O17-H···N13 1.94 Å  0.00
2          C1-C2-S3-C4 101°; C2-S3-C4-C5 69°; S3-C4-C5-O6 57°; C4-C5-O6-H30 -44°; C4-C5-C7-C8 88°; S3 on C4 axial; C5 on C4 equatorial; F21 on C20 equatorial                                                                      2.80

CCS[C@@]1(C)[C@@H](C#N)N(C)c2c(NN)cncc2[C@@H]1S(N)(=O)=O

conformer  shape                                                                                                  relative energy (kcal/mol)
1          C1-C2-S3-C4 -176°; C2-S3-C4-C5 -29°; C11-C12-N13-N14 160°; C12-N13-N14-H37 -87°; C18-C19-S20-N21 57°   0.00
2          C1-C2-S3-C4 -174°; C2-S3-C4-C5 -46°; C11-C12-N13-N14 -157°; C12-N13-N14-H37 32°; C18-C19-S20-N21 52°   3.22
3          C1-C2-S3-C4 96°; C2-S3-C4-C5 -43°; C11-C12-N13-N14 -160°; C12-N13-N14-H37 -152°; C18-C19-S20-N21 53°   4.65
4          C1-C2-S3-C4 -90°; C2-S3-C4-C5 161°; C11-C12-N13-N14 -160°; C12-N13-N14-H37 -152°; C18-C19-S20-N21 52°  6.03
5          C1-C2-S3-C4 -178°; C2-S3-C4-C5 158°; C11-C12-N13-N14 157°; C12-N13-N14-H37 81°; C18-C19-S20-N21 50°    7.26

CCS[C@@]1(C)[C@H](C#N)N(C)c2c(NN)cncc2[C@@H]1S(N)(=O)=O

conformer  shape                                                                                                 relative energy (kcal/mol)
1          C1-C2-S3-C4 -101°; C2-S3-C4-C5 55°; C11-C12-N13-N14 159°; C12-N13-N14-H37 84°; C18-C19-S20-N21 56°    0.00
2          C1-C2-S3-C4 -177°; C2-S3-C4-C5 -24°; C11-C12-N13-N14 159°; C12-N13-N14-H37 85°; C18-C19-S20-N21 -44°  1.20
3          C1-C2-S3-C4 171°; C2-S3-C4-C5 49°; C11-C12-N13-N14 155°; C12-N13-N14-H37 -36°; C18-C19-S20-N21 -42°   2.10
4          C1-C2-S3-C4 -175°; C2-S3-C4-C5 61°; C11-C12-N13-N14 -158°; C12-N13-N14-H37 87°; C18-C19-S20-N21 63°   2.33
5          C1-C2-S3-C4 -100°; C2-S3-C4-C5 52°; C11-C12-N13-N14 155°; C12-N13-N14-H37 83°; C18-C19-S20-N21 -42°   3.03